Calculated vibrations of C[C@H]1CCO[C@@H](C)C1, C7H14O (gas phase, harmonic):

Harmonic vibrations (cm^-1): 149, 158, 226, 241, 251, 306, 351, 418, 438, 454, 497, 594, 808, 846, 862, 895, 952, 970, 985, 1010, 1032, 1073, 1133, 1145, 1161, 1200, 1216, 1218, 1291, 1296, 1298, 1341, 1376, 1380, 1393, 1409, 1413, 1416, 1424, 1473, 1486, 1492, 1504, 1505, 1506, 1510, 2954, 2975, 3000, 3017, 3025, 3028, 3045, 3070, 3076, 3102, 3105, 3106, 3125, 3133
Zero-point energy: 531.5 kJ/mol
Entropy at 298.15 K (vibrations below 60 cm^-1 counted as 60): 364.8 J/(mol K)
Rotational constants (GHz): 3.220, 1.639, 1.174